Calculated vibrations (isolated molecules, harmonic):

**C=C[C@@H](CO)C[C@@H](C=C)NC(C)=O, C10H17NO2**

Harmonic vibrations (cm^-1): 54, 58, 70, 79, 90, 97, 131, 158, 180, 191, 226, 284, 287, 332, 360, 415, 425, 452, 466, 537, 567, 612, 640, 643, 678, 706, 854, 899, 934, 936, 955, 967, 987, 1002, 1015, 1024, 1032, 1043, 1061, 1114, 1131, 1140, 1147, 1182, 1220, 1277, 1283, 1295, 1324, 1326, 1331, 1360, 1379, 1389, 1409, 1420, 1456, 1466, 1472, 1477, 1480, 1497, 1523, 1560, 1689, 1697, 1721, 3003, 3011, 3017, 3057, 3069, 3073, 3119, 3130, 3136, 3140, 3150, 3157, 3158, 3242, 3242, 3636, 3663
Zero-point energy: 683 kJ/mol
Entropy at 298.15 K (vibrations below 60 cm^-1 counted as 60): 514.6 J/(mol K)
Rotational constants (GHz): 0.865, 0.554, 0.453

**C=C[C@@H](CO)C[C@H](C=C)NC(C)=O, C10H17NO2**

Harmonic vibrations (cm^-1): 38, 45, 54, 62, 68, 95, 119, 134, 168, 181, 248, 258, 309, 322, 361, 374, 392, 418, 434, 490, 541, 579, 612, 634, 678, 716, 807, 886, 932, 942, 952, 965, 1000, 1012, 1015, 1028, 1059, 1066, 1071, 1088, 1120, 1129, 1150, 1189, 1226, 1232, 1271, 1276, 1324, 1325, 1331, 1364, 1367, 1386, 1407, 1410, 1436, 1460, 1466, 1477, 1481, 1496, 1525, 1550, 1682, 1698, 1740, 2994, 3010, 3039, 3056, 3070, 3090, 3097, 3128, 3136, 3141, 3149, 3154, 3169, 3231, 3241, 3642, 3810
Zero-point energy: 681 kJ/mol
Entropy at 298.15 K (vibrations below 60 cm^-1 counted as 60): 526.9 J/(mol K)
Rotational constants (GHz): 0.897, 0.510, 0.411

**C=C[C@@H](CO)C[C@@H](C=C)P(C)C, C10H19OP**

Harmonic vibrations (cm^-1): 33, 44, 65, 69, 84, 113, 150, 169, 196, 204, 217, 242, 254, 285, 297, 313, 319, 368, 381, 460, 488, 532, 620, 687, 706, 728, 783, 816, 833, 874, 883, 911, 927, 944, 948, 968, 989, 1027, 1028, 1037, 1080, 1103, 1107, 1117, 1169, 1204, 1237, 1262, 1278, 1312, 1314, 1322, 1328, 1330, 1363, 1374, 1380, 1431, 1458, 1464, 1466, 1470, 1479, 1482, 1490, 1518, 1681, 1688, 2990, 3012, 3024, 3027, 3030, 3046, 3062, 3092, 3117, 3118, 3120, 3121, 3123, 3131, 3141, 3142, 3232, 3234, 3800
Zero-point energy: 709 kJ/mol
Entropy at 298.15 K (vibrations below 60 cm^-1 counted as 60): 528.4 J/(mol K)
Rotational constants (GHz): 1.310, 0.411, 0.369

**C=C[C@@H](CO)C[C@@H](C=C)c1ccc(OC)cc1, C15H20O2**

Harmonic vibrations (cm^-1): 24, 28, 43, 63, 75, 87, 104, 122, 149, 161, 211, 230, 249, 270, 284, 294, 331, 368, 393, 408, 421, 432, 456, 494, 528, 557, 584, 647, 662, 708, 731, 764, 819, 825, 844, 847, 906, 933, 944, 948, 963, 976, 989, 1013, 1024, 1028, 1031, 1078, 1084, 1099, 1110, 1124, 1146, 1173, 1183, 1196, 1205, 1214, 1225, 1252, 1279, 1287, 1309, 1316, 1322, 1330, 1337, 1348, 1376, 1378, 1385, 1438, 1451, 1464, 1465, 1480, 1490, 1506, 1515, 1518, 1553, 1630, 1664, 1686, 1690, 2984, 3021, 3022, 3044, 3051, 3071, 3089, 3106, 3126, 3137, 3143, 3145, 3158, 3169, 3172, 3204, 3220, 3235, 3235, 3796
Zero-point energy: 834 kJ/mol
Entropy at 298.15 K (vibrations below 60 cm^-1 counted as 60): 571.6 J/(mol K)
Rotational constants (GHz): 0.544, 0.284, 0.228

**C=C[C@@H](CO)C[C@H](C=C)c1ccc(OC)cc1, C15H20O2**

Harmonic vibrations (cm^-1): 28, 37, 46, 78, 80, 93, 115, 119, 156, 174, 192, 221, 254, 278, 286, 308, 322, 350, 378, 424, 440, 456, 475, 493, 516, 556, 590, 646, 652, 712, 738, 766, 821, 827, 845, 848, 931, 940, 949, 951, 966, 976, 984, 1005, 1028, 1029, 1032, 1070, 1083, 1101, 1118, 1120, 1126, 1170, 1183, 1195, 1209, 1214, 1224, 1253, 1274, 1286, 1302, 1315, 1328, 1334, 1338, 1359, 1369, 1378, 1392, 1431, 1453, 1457, 1465, 1480, 1491, 1507, 1518, 1518, 1553, 1629, 1662, 1686, 1687, 2988, 3016, 3020, 3020, 3049, 3067, 3088, 3093, 3120, 3140, 3143, 3156, 3158, 3172, 3176, 3205, 3218, 3232, 3240, 3802
Zero-point energy: 834 kJ/mol
Entropy at 298.15 K (vibrations below 60 cm^-1 counted as 60): 566.9 J/(mol K)
Rotational constants (GHz): 0.578, 0.280, 0.231

**C=C[C@@H](COC)C[C@H](C=C)B(O)O, C9H17BO3**

Harmonic vibrations (cm^-1): 32, 57, 63, 81, 86, 90, 127, 137, 190, 198, 211, 230, 304, 332, 359, 376, 407, 410, 475, 536, 570, 581, 639, 660, 670, 748, 785, 868, 923, 935, 943, 954, 983, 1013, 1022, 1029, 1035, 1046, 1075, 1108, 1110, 1145, 1171, 1176, 1192, 1202, 1233, 1253, 1256, 1286, 1316, 1325, 1339, 1358, 1387, 1404, 1418, 1422, 1458, 1458, 1482, 1501, 1512, 1523, 1529, 1685, 1692, 2984, 2997, 3008, 3018, 3031, 3038, 3069, 3076, 3123, 3132, 3143, 3147, 3155, 3234, 3241, 3712, 3854
Zero-point energy: 676 kJ/mol
Entropy at 298.15 K (vibrations below 60 cm^-1 counted as 60): 521.0 J/(mol K)
Rotational constants (GHz): 0.875, 0.547, 0.397